# Conformers (calculated, gas phase, atoms numbered as in the SMILES, hydrogens last, from a machine-learned potential, ±0.1 kcal/mol)

## C=C[C@](N)(C(=O)N[C@@H]1NCCCO1)[Si](C)(C)C

conformer,shape,energy above the lowest (kcal/mol)
1,C1-C2-C3-N4 -18°; C2-C3-N4-H21 -43°; C2-C3-C5-O6 -41°; C3-C5-N7-C8 174°; C5-N7-C8-N9 -62°; N7 on C8 equatorial; hydrogen bond N9-H···O6 2.27 Å,0.00
2,C1-C2-C3-N4 -20°; C2-C3-N4-H21 -41°; C2-C3-C5-O6 -43°; C3-C5-N7-C8 178°; C5-N7-C8-N9 -133°; N7 on C8 equatorial,0.47
3,C1-C2-C3-N4 -14°; C2-C3-N4-H21 -48°; C2-C3-C5-O6 140°; C3-C5-N7-C8 -160°; C5-N7-C8-N9 -156°; N7 on C8 equatorial,3.12
4,C1-C2-C3-N4 -12°; C2-C3-N4-H21 44°; C2-C3-C5-O6 -68°; C3-C5-N7-C8 -174°; C5-N7-C8-N9 -113°; N7 on C8 equatorial,3.26
5,C1-C2-C3-N4 -16°; C2-C3-N4-H21 -64°; C2-C3-C5-O6 -50°; C3-C5-N7-C8 174°; C5-N7-C8-N9 -64°; N7 on C8 equatorial,3.50

## CP(C)[C@H](N)C(=O)NC[S@](C)=O

conformer,shape,energy above the lowest (kcal/mol)
1,C1-P2-C4-N5 -170°; P2-C4-N5-H20 159°; P2-C4-C6-O7 -76°; C4-C6-N8-C9 179°; C6-N8-C9-S10 -103°,0.00
2,C1-P2-C4-N5 85°; P2-C4-N5-H20 48°; P2-C4-C6-O7 -81°; C4-C6-N8-C9 156°; C6-N8-C9-S10 -74°; hydrogen bond N8-H···N5 2.09 Å,0.77
3,C1-P2-C4-N5 -178°; P2-C4-N5-H20 -89°; P2-C4-C6-O7 89°; C4-C6-N8-C9 -177°; C6-N8-C9-S10 -108°,3.36
4,C1-P2-C4-N5 52°; P2-C4-N5-H20 -118°; P2-C4-C6-O7 126°; C4-C6-N8-C9 -173°; C6-N8-C9-S10 98°; hydrogen bond N5-H···O7 2.12 Å,3.74

## CP(C)[C@H](N)C(=O)NC[S@@](C)=O

conformer,shape,energy above the lowest (kcal/mol)
1,C1-P2-C4-N5 87°; P2-C4-N5-H20 158°; P2-C4-C6-O7 -76°; C4-C6-N8-C9 175°; C6-N8-C9-S10 -94°,0.00
2,C1-P2-C4-N5 90°; P2-C4-N5-H20 74°; P2-C4-C6-O7 -46°; C4-C6-N8-C9 177°; C6-N8-C9-S10 111°; hydrogen bond N8-H···N5 2.09 Å,1.09
3,C1-P2-C4-N5 87°; P2-C4-N5-H20 -92°; P2-C4-C6-O7 92°; C4-C6-N8-C9 170°; C6-N8-C9-S10 -91°,1.98
4,C1-P2-C4-N5 -67°; P2-C4-N5-H20 50°; P2-C4-C6-O7 -82°; C4-C6-N8-C9 178°; C6-N8-C9-S10 -98°,2.13